Computed geometry (gas phase, Å, at the energy minimum):

40
C15H20N4Si
C -0.42 -1.71 -0.74
C 0.94 -0.09 2.82
H 2.02 1.10 1.34
C 0.44 3.23 -2.59
H -2.77 0.24 0.56
H 1.55 4.63 -1.39
H -3.69 0.62 -0.90
C 0.15 1.74 -0.27
H 1.33 -0.75 -1.15
H -0.46 -1.68 0.36
N 2.09 -1.12 4.67
H 3.05 0.01 3.27
C 0.87 2.94 -0.25
C 1.00 3.69 -1.41
H -1.06 -1.86 4.86
N 0.00 0.96 0.89
H -2.49 0.07 -3.70
H 1.48 -3.65 -0.82
H 0.55 3.81 -3.50
C 1.81 -2.64 -0.58
C -1.90 -0.72 -3.23
H -1.18 -0.46 2.76
H 1.80 -2.53 0.51
C -0.25 -0.63 3.28
Si -1.46 -0.32 -1.46
H -3.55 -1.06 -0.36
H -2.48 -1.64 -3.27
C 1.03 0.73 1.61
H -0.88 -2.66 -1.04
C -0.46 1.28 -1.45
C -3.01 -0.11 -0.45
C -0.28 2.04 -2.61
H 2.83 -2.53 -0.94
C 2.09 -0.37 3.57
N 0.95 -1.64 5.11
H -0.71 1.70 -3.54
H -1.00 -0.87 -3.83
H 1.29 3.30 0.69
N 0.95 -1.68 -1.25
C -0.18 -1.40 4.44

Structure: CNC[Si](C)(C)c1ccccc1/N=C/c1ccnnc1

26
C11H11NO3
H 0.78 -2.20 -0.02
C -0.05 2.33 -1.63
H 0.72 -2.95 4.19
C -0.03 -1.04 3.57
O 1.31 2.20 -2.08
C 0.51 -2.30 3.36
H 1.22 -3.69 1.88
C -1.32 -1.23 -1.30
C 0.54 -1.88 0.97
H -0.93 0.88 -2.94
C -0.37 -0.10 -1.13
C -0.30 -0.20 2.50
H 1.35 0.29 -1.87
H -0.13 2.78 -0.65
N -2.11 -2.05 -1.48
C -0.02 -0.63 1.21
H 0.17 2.87 -3.75
C -0.91 1.12 -1.88
H -0.73 0.78 2.65
O -0.33 0.30 0.22
H -1.93 1.32 -1.55
C 0.79 -2.71 2.06
H 0.70 4.17 -2.57
H -0.25 -0.70 4.58
C 0.45 3.14 -2.74
O 0.86 -0.50 -1.63

Structure: N#C[C@@](O)(C[C@@H]1CO1)Oc1ccccc1

26
C11H11NO3
C 0.01 -0.11 1.97
O 0.07 0.51 -0.36
H -3.21 1.99 2.38
C -1.71 1.30 1.02
O 0.18 -1.82 -0.57
H -0.16 -0.50 4.07
H 3.85 0.44 -1.63
C -1.66 -0.72 -1.40
C 2.84 0.11 -1.40
H 0.91 -0.69 1.83
H -2.12 1.80 0.15
C -1.76 0.76 3.36
H 0.16 -1.17 -3.18
C -2.31 1.41 2.27
H 2.38 0.53 -0.52
H 2.45 -0.42 -3.47
C -0.60 0.00 3.21
H -2.22 0.84 4.33
O 2.65 -1.31 -1.56
C 0.50 -0.39 -2.50
N -2.79 -0.74 -1.64
C 2.00 -0.40 -2.48
C -0.20 -0.63 -1.16
H 0.15 0.56 -2.90
H 1.14 -1.90 -0.70
C -0.55 0.55 0.88

Structure: N#C[C@@](O)(C[C@H]1CO1)Oc1ccccc1

12
C5H6Si
C 1.36 0.53 -0.19
Si 0.46 2.03 -0.89
H 2.03 0.12 -0.95
H 1.46 3.04 -1.30
H -0.33 1.62 -2.06
H -0.42 2.60 0.14
H -2.93 -3.75 1.57
C 0.41 -0.49 0.23
H 1.97 0.84 0.66
C -1.37 -2.22 0.94
C -2.20 -3.03 1.28
C -0.44 -1.29 0.56

Structure: C#CC#CC[SiH3]

27
C13H14
H -2.06 -3.13 1.99
H -2.01 -2.20 -1.55
C 1.26 1.68 -2.24
C 0.98 -0.90 0.49
C -1.17 -1.84 -0.97
H 2.72 0.14 -1.66
H -2.90 -3.28 0.45
C -0.99 -2.30 0.33
C -1.92 -3.31 0.93
H 0.26 -2.16 2.07
C 1.80 1.97 -0.86
C 0.12 2.65 1.07
H 2.79 2.42 -0.81
H -1.62 3.62 1.76
C -0.29 -0.92 -1.53
H -0.32 3.50 2.94
H -1.53 -4.32 0.82
H 0.20 1.78 -2.36
H 1.86 1.99 -3.09
C 0.80 -0.44 -0.81
H 1.81 -0.52 1.08
C 1.75 0.55 -1.40
C 0.10 -1.82 1.05
H -1.28 2.08 2.53
C 0.90 2.36 0.19
H -0.45 -0.57 -2.54
C -0.82 2.98 2.13

Structure: CC#C[C@@H]1C[C@@H]1c1ccc(C)cc1

26
C9H16O
H 0.51 3.38 -0.60
H 0.36 -2.24 2.27
H -1.76 3.04 -1.00
C 0.16 -0.46 0.18
C 0.05 2.39 -0.62
C 0.58 -3.03 0.20
H 1.63 -2.79 0.19
H -0.98 -3.36 1.77
H -0.48 -0.07 -1.83
H 0.30 -3.92 -0.34
H 1.15 1.72 -2.33
H -1.31 -2.01 -0.31
C 0.99 1.41 -1.30
H 1.10 -0.45 0.74
C 0.45 -0.02 -1.25
C -0.27 1.94 0.80
H 1.95 1.45 -0.79
H 1.16 -0.71 -1.71
O -1.13 2.44 -1.43
C -0.38 -1.87 0.22
H 0.65 2.01 1.39
C -0.81 0.52 0.85
C -0.19 -2.69 1.46
H -1.77 0.47 0.33
H -0.99 0.22 1.88
H -0.99 2.64 1.25

Structure: O[C@H]1CC[C@@H](C2CC2)CC1